**Calculated conformers (gas phase, atoms numbered as in the SMILES, hydrogens last, ±0.004 eV)**

N[C@@H](CC(=O)O)C[C@H]1CO1

conformer  shape                                                                                                                                                     energy above the lowest (eV)
1          H11-N1-C2-C3 -164°; N1-C2-C3-C4 64°; C2-C3-C4-O5 138°; C3-C4-O6-H16 6°; N1-C2-C7-C8 71°; hydrogen bond N1-H···O10 2.13 Å; hydrogen bond O6-H···N1 1.79 Å  0.000
2          H11-N1-C2-C3 -72°; N1-C2-C3-C4 -64°; C2-C3-C4-O5 -143°; C3-C4-O6-H16 -3°; N1-C2-C7-C8 61°; hydrogen bond O6-H···N1 1.78 Å                                 0.048
3          H11-N1-C2-C3 76°; N1-C2-C3-C4 -63°; C2-C3-C4-O5 -6°; C3-C4-O6-H16 180°; N1-C2-C7-C8 71°; hydrogen bond N1-H···O10 2.25 Å                                  0.060
4          H11-N1-C2-C3 -168°; N1-C2-C3-C4 67°; C2-C3-C4-O5 134°; C3-C4-O6-H16 7°; N1-C2-C7-C8 -178°; hydrogen bond O6-H···N1 1.82 Å                                 0.070
5          H11-N1-C2-C3 179°; N1-C2-C3-C4 -67°; C2-C3-C4-O5 5°; C3-C4-O6-H16 -179°; N1-C2-C7-C8 -64°; hydrogen bond N1-H···O5 2.28 Å                                 0.073

N[C@@H](CC(=O)O)Cc1ccc(Cl)cc1

conformer  shape                                                                                                                      energy above the lowest (eV)
1          H15-N1-C2-C3 -169°; N1-C2-C3-C4 64°; C2-C3-C4-O5 139°; C3-C4-O6-H20 6°; N1-C2-C7-C8 62°; hydrogen bond O6-H···N1 1.80 Å    0.000
2          H15-N1-C2-C3 68°; N1-C2-C3-C4 -65°; C2-C3-C4-O5 -1°; C3-C4-O6-H20 -180°; N1-C2-C7-C8 62°                                   0.003
3          H15-N1-C2-C3 -71°; N1-C2-C3-C4 -64°; C2-C3-C4-O5 -144°; C3-C4-O6-H20 -2°; N1-C2-C7-C8 59°; hydrogen bond O6-H···N1 1.79 Å  0.023
4          H15-N1-C2-C3 173°; N1-C2-C3-C4 65°; C2-C3-C4-O5 -6°; C3-C4-O6-H20 179°; N1-C2-C7-C8 -179°                                  0.044
5          H15-N1-C2-C3 -178°; N1-C2-C3-C4 -170°; C2-C3-C4-O5 9°; C3-C4-O6-H20 -179°; N1-C2-C7-C8 66°                                 0.048

N[C@@H](CC(=O)O)Oc1ccccc1

conformer  shape                                                                                                                      energy above the lowest (eV)
1          H14-N1-C2-C3 180°; N1-C2-C3-C4 -170°; C2-C3-C4-O5 31°; C3-C4-O6-H19 -178°; N1-C2-O7-C8 74°                                 0.000
2          H14-N1-C2-C3 -60°; N1-C2-C3-C4 179°; C2-C3-C4-O5 -131°; C3-C4-O6-H19 180°; N1-C2-O7-C8 72°                                 0.013
3          H14-N1-C2-C3 180°; N1-C2-C3-C4 -57°; C2-C3-C4-O5 124°; C3-C4-O6-H19 179°; N1-C2-O7-C8 70°                                  0.019
4          H14-N1-C2-C3 178°; N1-C2-C3-C4 61°; C2-C3-C4-O5 -26°; C3-C4-O6-H19 178°; N1-C2-O7-C8 160°; hydrogen bond N1-H···O5 2.15 Å  0.033
5          H14-N1-C2-C3 -179°; N1-C2-C3-C4 75°; C2-C3-C4-O5 125°; C3-C4-O6-H19 180°; N1-C2-O7-C8 70°                                  0.041

N[C@@H](CC(=O)O)c1cccs1

conformer  shape                                                                                                                       energy above the lowest (eV)
1          H12-N1-C2-C3 -175°; N1-C2-C3-C4 -65°; C2-C3-C4-O5 0°; C3-C4-O6-H17 -180°; N1-C2-C7-C8 142°; hydrogen bond N1-H···O5 2.30 Å  0.000
2          H12-N1-C2-C3 171°; N1-C2-C3-C4 -63°; C2-C3-C4-O5 -144°; C3-C4-O6-H17 -2°; N1-C2-C7-C8 108°; hydrogen bond O6-H···N1 1.79 Å  0.040
3          H12-N1-C2-C3 62°; N1-C2-C3-C4 -173°; C2-C3-C4-O5 31°; C3-C4-O6-H17 -178°; N1-C2-C7-C8 148°                                  0.062
4          H12-N1-C2-C3 -71°; N1-C2-C3-C4 -64°; C2-C3-C4-O5 -144°; C3-C4-O6-H17 -2°; N1-C2-C7-C8 -47°; hydrogen bond O6-H···N1 1.80 Å  0.082
5          H12-N1-C2-C3 62°; N1-C2-C3-C4 179°; C2-C3-C4-O5 -126°; C3-C4-O6-H17 180°; N1-C2-C7-C8 143°                                  0.103

N[C@@H](CC(F)(F)F)[C@@H]1CO1

conformer  shape                                                                     energy above the lowest (eV)
1          H11-N1-C2-C3 -178°; N1-C2-C3-C4 -77°; C2-C3-C4-F5 -59°; N1-C2-C8-C9 142°  0.000
2          H11-N1-C2-C3 57°; N1-C2-C3-C4 -71°; C2-C3-C4-F5 63°; N1-C2-C8-C9 24°      0.005
3          H11-N1-C2-C3 -176°; N1-C2-C3-C4 -174°; C2-C3-C4-F5 53°; N1-C2-C8-C9 140°  0.010
4          H11-N1-C2-C3 57°; N1-C2-C3-C4 -167°; C2-C3-C4-F5 171°; N1-C2-C8-C9 23°    0.046
5          H11-N1-C2-C3 -76°; N1-C2-C3-C4 -165°; C2-C3-C4-F5 -68°; N1-C2-C8-C9 22°   0.048

N[C@@H](CC(F)F)OC(F)(F)F

conformer  shape                                                                                      energy above the lowest (eV)
1          H12-N1-C2-C3 -58°; N1-C2-C3-C4 -176°; C2-C3-C4-F5 62°; N1-C2-O7-C8 92°; C2-O7-C8-F9 -174°  0.000
2          H12-N1-C2-C3 -62°; N1-C2-C3-C4 -62°; C2-C3-C4-F5 -62°; N1-C2-O7-C8 93°; C2-O7-C8-F9 -174°  0.004
3          H12-N1-C2-C3 -55°; N1-C2-C3-C4 72°; C2-C3-C4-F5 -64°; N1-C2-O7-C8 92°; C2-O7-C8-F9 -54°    0.022
4          H12-N1-C2-C3 -178°; N1-C2-C3-C4 -49°; C2-C3-C4-F5 85°; N1-C2-O7-C8 92°; C2-O7-C8-F9 -174°  0.081
5          H12-N1-C2-C3 -60°; N1-C2-C3-C4 -175°; C2-C3-C4-F5 162°; N1-C2-O7-C8 97°; C2-O7-C8-F9 66°   0.104